**Calculated acidities (gas phase, 298.15 K, ±0.4 kcal/mol)**

**CCC(=O)C(=O)SC**

ion formed: atom | deprotonation enthalpy (kcal/mol)
- C[CH-]C(=O)C(=O)SC: C | 349.2

**CS(=O)(=O)NC[N+](=O)[O-]**

- CS(=O)(=O)[N-]C[N+](=O)[O-]: N | 329.5
- CS(=O)(=O)N[CH-][N+](=O)[O-]: C | 336.8
- [CH2-]S(=O)(=O)NC[N+](=O)[O-]: C | 356.6

**C=CCC(N)C#N**

- C=CC[C-](N)C#N: C | 373.9
- C=CCC([NH-])C#N: N | 376.8

**O=C(O)CC(O)S**

- O=C([O-])CC(O)S: O | 328.9
- O=C(O)CC(O)[S-]: S | 331.8
- O=C(O)[CH-]C(O)S: C | 351.2